Isomers, calculated (gas phase, 298.15 K)

**C14H13NO2S (±0.03 eV)**

| isomer | ΔH relative to the lowest isomer listed (eV) |
| --- | --- |
| NS(=O)(=O)c1ccc(/C=C/c2ccccc2)cc1 | 0.000 |
| C=C[C@@H](OC(=O)Cc1cccs1)c1ccncc1 | 0.319 |

**C14H17N5O3S (±0.014 eV)**

| isomer | ΔH relative to the lowest isomer listed (eV) |
| --- | --- |
| CN[C@@H]1N[C@@H](OC(=O)c2ncccn2)[C@@]2(C#N)O[C@@H](SC)C[C@@H]12 | 0.000 |
| CN[C@@H]1N[C@@H](OC(=O)c2ncccn2)[C@@]2(C#N)O[C@H](SC)C[C@@H]12 | 0.024 |
| CN[C@@H]1N[C@H](OC(=O)c2ncccn2)[C@@]2(C#N)O[C@@H](SC)C[C@H]12 | 0.709 |
| CN[C@@H]1N[C@@H](OC(=O)c2ncccn2)[C@]2(C#N)O[C@H](SC)C[C@H]12 | 0.028 |

**C7H12N2O2 (±0.009 eV)**

| isomer | ΔH relative to the lowest isomer listed (eV) |
| --- | --- |
| NC(=O)[C@@H]1CCC[C@H]1/C=N\O | 0.022 |
| NC(=O)[C@@H]1CCC[C@@H]1/C=N\O | 0.052 |
| NC(=O)[C@@H]1CCC[C@H]1/C=N/O | 0.000 |
| NC(=O)[C@@H]1CCC[C@@H]1/C=N/O | 0.090 |